Bond strengths (computed, gas phase, 298.15 K, machine-learned potential, ±0.02 eV):

CC(=O)N=CCF:

bond: radicals formed; bond dissociation enthalpy (eV)
- C-C: [CH3] (methyl radical) + O=[C]N=CCF; 3.109
- C-N: C[C]=O (acetyl radical) + [N]=CCF; 3.319
- C-H: CC(=O)N=C[CH]F + [H] (hydrogen atom); 3.709
- C-C: [CH]=NC(C)=O + [CH2]F; 3.932
- C-H: [CH2]C(=O)N=CCF + [H] (hydrogen atom); 4.202
- C-F: [CH2]C=NC(C)=O + [F] (fluorine atom); 4.247
- C-H: CC(=O)N=[C]CF + [H] (hydrogen atom); 4.267

CNCSc1cc(C#N)ncn1:

- C-S: [CH2]NC + N#Cc1cc([S])ncn1; 3.231
- C-N: C[NH] + [CH2]Sc1cc(C#N)ncn1; 3.474
- C-N: [CH3] (methyl radical) + N#Cc1cc(SC[NH])ncn1; 3.693
- C-S: CNC[S] + N#Cc1c[c]ncn1; 3.834
- C-H: CN[CH]Sc1cc(C#N)ncn1 + [H] (hydrogen atom); 3.957
- C-H: [CH2]NCSc1cc(C#N)ncn1 + [H] (hydrogen atom); 4.046
- N-H: C[N]CSc1cc(C#N)ncn1 + [H] (hydrogen atom); 4.282
- C-H: CNCSc1cc(C#N)n[c]n1 + [H] (hydrogen atom); 4.740
- C-H: CNCSc1[c]c(C#N)ncn1 + [H] (hydrogen atom); 5.028
- C-C: CNCSc1c[c]ncn1 + [C]#N; 5.386

CSCNC(=O)C(CC1CC1)C(N)=O:

- C-S: C[S] + [CH2]NC(=O)C(CC1CC1)C(N)=O; 2.896
- C-S: [CH3] (methyl radical) + NC(=O)C(CC1CC1)C(=O)NC[S]; 3.246
- C-C: CSCNC(=O)[CH]C(N)=O + [CH2]C1CC1; 3.469
- C-C: CSCNC(=O)[CH]CC1CC1 + N[C]=O; 3.607
- C-C: CSCN[C]=O + NC(=O)[CH]CC1CC1; 3.641
- C-H: CSCNC(=O)[C](CC1CC1)C(N)=O + [H] (hydrogen atom); 3.891
- C-H: CS[CH]NC(=O)C(CC1CC1)C(N)=O + [H] (hydrogen atom); 3.987
- C-N: [CH2]SC + [NH]C(=O)C(CC1CC1)C(N)=O; 4.002
- C-H: [CH2]SCNC(=O)C(CC1CC1)C(N)=O + [H] (hydrogen atom); 4.083
- C-H: CSCNC(=O)C([CH]C1CC1)C(N)=O + [H] (hydrogen atom); 4.282
- C-C: [CH2]C(C(N)=O)C(=O)NCSC + [CH]1CC1; 4.309
- C-N: CSC[NH] + NC(=O)C([C]=O)CC1CC1; 4.322
- C-N: CSCNC(=O)C([C]=O)CC1CC1 + [NH2] (amino radical); 4.435
- C-H: CSCNC(=O)C(C[C]1CC1)C(N)=O + [H] (hydrogen atom); 4.611
- N-H: CSC[N]C(=O)C(CC1CC1)C(N)=O + [H] (hydrogen atom); 4.715
- C-H: CSCNC(=O)C(CC1[CH]C1)C(N)=O + [H] (hydrogen atom); 4.728
- N-H: CSCNC(=O)C(CC1CC1)C([NH])=O + [H] (hydrogen atom); 4.952